# Calculated deprotonation enthalpies of CC=NC(=O)CCC (gas phase, 298.15 K, from a machine-learned potential, ±0.5 kcal/mol)

| ion formed | atom | deprotonation enthalpy (kcal/mol) |
| --- | --- | --- |
| CC=NC(=O)[CH-]CC | C | 362.3 |